## Tautomeric equilibria (computed, gas phase, 298.15 K, ±2 kJ/mol)

| tautomer A | tautomer B | ΔH (A to B) (kJ/mol) | ΔG (A to B) (kJ/mol) |
| --- | --- | --- | --- |
| CCC=C(O)c1cccc(N(C)C)c1 | CCCC(=O)c1cccc(N(C)C)c1 | -51 | -51 |
| C=C1NC(CN)=CS1 | Cc1nc(CN)cs1 | -90 | -93 |